# Computed deprotonation enthalpies of CC(C)(C)NN(c1cccc(N)c1)C(O)[Si](C)(C)C (isolated molecules, 298.15 K, ±0.7 kcal/mol)

{"ion_formed": "CC(C)(C)NN(c1cccc(N)c1)C([O-])[Si](C)(C)C", "atom": "O", "deprotonation_enthalpy_kcal_per_mol": 353.4}
{"ion_formed": "CC(C)(C)NN(c1cccc([NH-])c1)C(O)[Si](C)(C)C", "atom": "N", "deprotonation_enthalpy_kcal_per_mol": 358.5}